Bond lengths and angles, computed (gas phase, atoms numbered as in the SMILES, hydrogens last):

N#Cc1cccc(C(=O)[C@H]2CCC[C@H]3CN[C@@H](C#CN)[C@H]32)n1

bond	length (Å)
N1#C2	1.157
C2-C3	1.443
C3:C4	1.392
C4:C5	1.390
C5:C6	1.385
C6:C7	1.395
C7-C8	1.507
C8=O9	1.215
C8-C10	1.516
C10-C11	1.526
C11-C12	1.520
C12-C13	1.521
C13-C14	1.525
C14-C15	1.529
C15-N16	1.465
N16-C17	1.476
C17-C18	1.457
C18#C19	1.208
C19-N20	1.354
C17-C21	1.577
C7:N22	1.333
N22:C3	1.338
C21-C10	1.546
C21-C14	1.540

angle	value (degrees)
N1-C2-C3	178.1
C2-C3-C4	119.6
C2-C3-N22	116.4
C4-C3-N22	124.1
C3-C4-C5	118.0
C4-C5-C6	118.7
C5-C6-C7	118.6
C6-C7-C8	119.0
C6-C7-N22	123.5
C8-C7-N22	117.4
C7-C8-O9	118.1
C7-C8-C10	118.7
O9-C8-C10	123.2
C8-C10-C11	110.2

N#Cc1cccc(C(=O)[C@H]2CCC[C@@H]3CN[C@H](C#CN)[C@@H]32)n1

bond	length (Å)
N1#C2	1.157
C2-C3	1.444
C3:C4	1.392
C4:C5	1.389
C5:C6	1.384
C6:C7	1.395
C7-C8	1.508
C8=O9	1.214
C8-C10	1.512
C10-C11	1.537
C11-C12	1.522
C12-C13	1.524
C13-C14	1.524
C14-C15	1.529
C15-N16	1.470
N16-C17	1.484
C17-C18	1.461
C18#C19	1.207
C19-N20	1.360
C17-C21	1.544
C7:N22	1.332
N22:C3	1.336
C21-C10	1.528
C21-C14	1.533

angle	value (degrees)
N1-C2-C3	178.3
C2-C3-C4	119.6
C2-C3-N22	116.3
C4-C3-N22	124.2
C3-C4-C5	117.9
C4-C5-C6	118.8
C5-C6-C7	118.8
C6-C7-C8	118.9
C6-C7-N22	123.3
C8-C7-N22	117.8
C7-C8-O9	118.8
C7-C8-C10	118.8
O9-C8-C10	122.2
C8-C10-C11	106.9

Cc1ccc(C[C@H](CO)[C@@H]2CO2)cc1

bond	length (Å)
C1-C2	1.503
C2:C3	1.394
C3:C4	1.390
C4:C5	1.394
C5-C6	1.503
C6-C7	1.538
C7-C8	1.527
C8-O9	1.415
C7-C10	1.509
C10-C11	1.461
C11-O12	1.435
C5:C13	1.394
C13:C14	1.390
C14:C2	1.394
O12-C10	1.442

angle	value (degrees)
C1-C2-C3	121.1
C1-C2-C14	120.9
C3-C2-C14	118.0
C2-C3-C4	120.9
C3-C4-C5	121.0
C4-C5-C6	120.8
C4-C5-C13	118.2
C6-C5-C13	121.0
C5-C6-C7	113.0
C6-C7-C8	111.6
C6-C7-C10	109.2
C8-C7-C10	113.2
C7-C8-O9	113.1
C7-C10-C11	124.6

O=C(O)CCC(=O)/C=C(/O)C(F)(F)F

bond	length (Å)
O1=C2	1.203
C2-O3	1.345
C2-C4	1.504
C4-C5	1.513
C5-C6	1.515
C6=O7	1.214
C6-C8	1.474
C8=C9	1.340
C9-O10	1.346
C9-C11	1.527
C11-F12	1.323
C11-F13	1.355
C11-F14	1.321

angle	value (degrees)
O1-C2-O3	122.8
O1-C2-C4	125.3
O3-C2-C4	111.9
C2-C4-C5	111.1
C4-C5-C6	111.7
C5-C6-O7	121.4
C5-C6-C8	114.8
O7-C6-C8	123.8
C6-C8-C9	126.5
C8-C9-O10	119.3
C8-C9-C11	125.7
O10-C9-C11	115.1
C9-C11-F12	112.5
C9-C11-F13	108.5

O=C(O)CCC(=O)/C=C(\O)C(F)(F)F

bond	length (Å)
O1=C2	1.203
C2-O3	1.345
C2-C4	1.504
C4-C5	1.514
C5-C6	1.508
C6=O7	1.233
C6-C8	1.454
C8=C9	1.350
C9-O10	1.320
C9-C11	1.512
C11-F12	1.332
C11-F13	1.331
C11-F14	1.332

angle	value (degrees)
O1-C2-O3	123.0
O1-C2-C4	125.2
O3-C2-C4	111.8
C2-C4-C5	111.0
C4-C5-C6	112.2
C5-C6-O7	120.7
C5-C6-C8	117.9
O7-C6-C8	121.4
C6-C8-C9	119.4
C8-C9-O10	125.5
C8-C9-C11	122.6
O10-C9-C11	111.9
C9-C11-F12	111.4
C9-C11-F13	110.8

Nc1ccc([C@H]2CCC2=O)cc1

bond	length (Å)
N1-C2	1.399
C2:C3	1.396
C3:C4	1.387
C4:C5	1.396
C5-C6	1.499
C6-C7	1.555
C7-C8	1.551
C8-C9	1.526
C9=O10	1.198
C5:C11	1.393
C11:C12	1.389
C12:C2	1.394
C9-C6	1.537

angle	value (degrees)
N1-C2-C3	120.6
N1-C2-C12	120.7
C3-C2-C12	118.6
C2-C3-C4	120.7
C3-C4-C5	120.9
C4-C5-C6	120.5
C4-C5-C11	118.2
C6-C5-C11	121.4
C5-C6-C7	120.7
C5-C6-C9	118.8
C7-C6-C9	87.0
C6-C7-C8	90.6
C7-C8-C9	87.6
C8-C9-O10	133.8